**Enthalpies of homolysis of CSc1cnc(O)cn1 (calculated, isolated molecules, 298.15 K, from a machine-learned potential, ±0.5 kcal/mol)**

| bond | radicals formed | enthalpy of homolysis (kcal/mol) |
| --- | --- | --- |
| C-S | methyl radical ([CH3]) + Oc1cnc([S])cn1 | 70.4 |
| C-S | C[S] + Oc1cn[c]cn1 | 84.8 |
| O-H | CSc1cnc([O])cn1 + hydrogen atom ([H]) | 89.0 |
| C-H | [CH2]Sc1cnc(O)cn1 + hydrogen atom ([H]) | 94.6 |
| C-H | CSc1[c]nc(O)cn1 + hydrogen atom ([H]) | 108.5 |
| C-H | CSc1cnc(O)[c]n1 + hydrogen atom ([H]) | 108.5 |
| C-O | CSc1cn[c]cn1 + hydroxyl radical ([OH]) | 113.9 |